Bonds broken and formed, computed (isolated molecules, 298.15 K, bond dissociation enthalpies in kcal/mol, machine-learned potential, ±0.5 kcal/mol)

COC(=O)NCN + C → COC + NCNC=O; broken O-C in COC(=O)NCN 99.6, C-H in C 104.7; formed O-C in COC 83.5, C-H in NCNC=O 94.0; ΔH 204.3 - 177.5 = 26.8 kcal/mol

C=CCCCCCF + Cl → C=CCCCCCl + CF; broken C-C in C=CCCCCCF 91.9, Cl-H in Cl 103.0; formed C-Cl in C=CCCCCCl 85.2, C-H in CF 101.0; ΔH 194.9 - 186.2 = 8.7 kcal/mol

C#CC=CC[N+](=O)[O-] + CCl → C#CC=CC + O=[N+]([O-])CCl; broken C-C in C#CC=CC[N+](=O)[O-] 102.7, C-Cl in CCl 83.6; formed C-C in C#CC=CC 104.5, C-Cl in O=[N+]([O-])CCl 77.2; ΔH 186.3 - 181.7 = 4.6 kcal/mol

CN(C)CNC(=O)CN + CCl → CNC(=O)CN + CN(C)CCl; broken N-C in CN(C)CNC(=O)CN 91.9, C-Cl in CCl 83.6; formed N-C in CNC(=O)CN 96.1, C-Cl in CN(C)CCl 81.9; ΔH 175.5 - 178.0 = -2.5 kcal/mol